Vibrations of C[C@H]1SCN[C@H]2[C@@H](Cc3cnn[nH]3)CC[C@H](F)[C@@]12CN, C13H22FN5S, computed (gas phase, harmonic):

Vibrational wavenumbers, cm⁻¹: 22, 33, 56, 76, 84, 119, 131, 145, 178, 191, 219, 243, 247, 254, 265, 303, 317, 324, 327, 341, 372, 390, 404, 452, 469, 548, 553, 565, 589, 607, 657, 676, 693, 711, 725, 738, 769, 819, 824, 847, 853, 877, 894, 925, 933, 973, 983, 992, 1027, 1029, 1043, 1050, 1069, 1078, 1080, 1093, 1097, 1118, 1128, 1131, 1136, 1159, 1167, 1181, 1194, 1210, 1230, 1242, 1254, 1269, 1295, 1305, 1312, 1326, 1336, 1343, 1347, 1352, 1362, 1378, 1381, 1397, 1402, 1406, 1414, 1419, 1427, 1461, 1474, 1488, 1491, 1499, 1507, 1511, 1523, 1538, 1615, 1666, 3011, 3026, 3046, 3050, 3051, 3051, 3053, 3054, 3060, 3061, 3078, 3101, 3103, 3120, 3122, 3123, 3145, 3271, 3511, 3524, 3592, 3660
Zero-point energy: 948 kJ/mol
Entropy at 298.15 K (vibrations below 60 cm^-1 counted as 60): 583.3 J/(mol K)
Rotational constants (GHz): 0.617, 0.177, 0.167